**Heats of reaction (calculated, gas phase, 298.15 K, ±1.5 to 4 kJ/mol)**

| reaction | type | heat of reaction (kJ/mol) | ΔG (kJ/mol) |
| --- | --- | --- | --- |
| COC(=O)c1nc(Cl)c[nH]1 + chlorine, ClCl → COC(=O)c1nc(Cl)c(Cl)[nH]1 + hydrogen chloride, Cl | chlorination of the aromatic ring | -104.1 | -102.7 |
| COC(=O)c1nc(Cl)c[nH]1 + chlorine, ClCl → O=C(OCCl)c1nc(Cl)c[nH]1 + hydrogen chloride, Cl | chlorination of a saturated carbon | -114.8 | -111.5 |
| COC(=O)c1nc(Cl)c[nH]1 + methane, C → methyl formate, COC=O + Cc1nc(Cl)c[nH]1 | exchange of groups with methane | 29.1 | 17.2 |
| COC(=O)c1nc(Cl)c[nH]1 + water, O → methanol, CO + O=C(O)c1nc(Cl)c[nH]1 | hydrolysis of the C(=O)-O bond | 15.1 | 11.0 |
| CSC(=S)Cc1ccc(C)cc1 + chlorine, ClCl → CSC(=S)Cc1ccc(C)c(Cl)c1 + hydrogen chloride, Cl | chlorination of the aromatic ring | -127.0 | -121.3 |
| CSC(=S)Cc1ccc(C)cc1 + chlorine, ClCl → CSC(=S)C(Cl)c1ccc(C)cc1 + hydrogen chloride, Cl | chlorination of a saturated carbon | -111.2 | -107.5 |
| CSC(=S)Cc1ccc(C)cc1 + methane, C → CCc1ccc(C)cc1 + CSC=S | exchange of groups with methane | 47.1 | 33.5 |
| CSC(=S)Cc1ccc(C)cc1 + nitric acid, O[N+](=O)[O-] → CSC(=S)Cc1ccc(C)c([N+](=O)[O-])c1 + water, O | nitration of the aromatic ring with nitric acid | -121.0 | -110.4 |
| CP(C)C1C=COC1 + bromine, BrBr → CP(C)C1COC(Br)C1Br | addition of bromine to the C=C bond | -119.6 | -72.4 |
| CP(C)C1C=COC1 + hydrogen chloride, Cl → CP(C)C1COC(Cl)C1 | addition of hydrogen chloride to the C=C bond | -68.4 | -24.6 |
| CP(C)C1C=COC1 + chlorine, ClCl → CP(C)C1C=COC1Cl + hydrogen chloride, Cl | chlorination of a saturated carbon | -138.2 | -135.2 |
| CP(C)C1C=COC1 + hydrogen, [H][H] → CP(C)C1CCOC1 | hydrogenation of the C=C bond | -103.8 | -68.1 |
| CC(=N)N + hydrogen, [H][H] → CC(N)N | hydrogenation of the C=N bond | -48.5 | -11.3 |
| CC(=N)N + chlorine, ClCl → N=C(N)CCl + hydrogen chloride, Cl | chlorination of a saturated carbon | -109.3 | -106.7 |
| CC(=N)N + methane, C → ethane, CC + N=CN | exchange of groups with methane | 31.4 | 29.5 |
| CCOC(=O)C(O)CN + chlorine, ClCl → CCOC(=O)C(O)C(N)Cl + hydrogen chloride, Cl | chlorination of a saturated carbon | -144.9 | -141.6 |
| CCOC(=O)C(O)CN → CCOC(=O)C=CN + water, O | loss of water | -7.4 | -56.0 |
| CCOC(=O)C(O)CN + chlorine, ClCl → CCOC(=O)C(O)(Cl)CN + hydrogen chloride, Cl | chlorination of a saturated carbon | -134.3 | -130.7 |
| CCOC(=O)C(O)CN + water, O → ethanol, CCO + NCC(O)C(=O)O | hydrolysis of the C(=O)-O bond | 15.9 | 13.4 |
| CC(=O)NCOC(=O)C(N)C(C)(C)C + methane, C → CC(=O)NCOC(=O)C(C)N + isobutane, CC(C)C | exchange of groups with methane | 15.8 | 4.2 |
| CC(=O)NCOC(=O)C(N)C(C)(C)C + water, O → CC(=O)NCO + CC(C)(C)C(N)C(=O)O | hydrolysis of the C(=O)-O bond | 12.5 | 4.4 |
| CC(=O)NCOC(=O)C(N)C(C)(C)C + water, O → acetic acid, CC(=O)O + CC(C)(C)C(N)C(=O)OCN | hydrolysis of the C(=O)-N bond | 11.7 | 5.4 |
| CC(=O)NCOC(=O)C(N)C(C)(C)C + chlorine, ClCl → CC(=O)NC(Cl)OC(=O)C(N)C(C)(C)C + hydrogen chloride, Cl | chlorination of a saturated carbon | -112.4 | -110.8 |
| O=C1CC(c2ccccc2)CN1C1CC1 + chlorine, ClCl → O=C1CC(c2ccccc2)C(Cl)N1C1CC1 + hydrogen chloride, Cl | chlorination of a saturated carbon | -144.5 | -140.7 |
| O=C1CC(c2ccccc2)CN1C1CC1 + chlorine, ClCl → O=C1CC(c2ccccc2)CN1C1(Cl)CC1 + hydrogen chloride, Cl | chlorination of a saturated carbon | -129.0 | -124.6 |
| O=C1CC(c2ccccc2)CN1C1CC1 + chlorine, ClCl → O=C1CC(c2ccc(Cl)cc2)CN1C1CC1 + hydrogen chloride, Cl | chlorination of the aromatic ring | -122.2 | -119.2 |
| O=C1CC(c2ccccc2)CN1C1CC1 + hydrogen, [H][H] → CCCN1CC(c2ccccc2)CC1=O | opening of the three-membered ring with hydrogen | -159.6 | -126.0 |
| [N-]=[N+]=NC=CF + 1,3-butadiene, C=CC=C → [N-]=[N+]=NC1CC=CCC1F | Diels-Alder reaction with 1,3-butadiene | -186.9 | -124.6 |
| [N-]=[N+]=NC=CF + hydrogen chloride, Cl → [N-]=[N+]=NCC(F)Cl | addition of hydrogen chloride to the C=C bond | -65.4 | -20.4 |
| [N-]=[N+]=NC=CF + hydrogen bromide, Br → [N-]=[N+]=NC(Br)CF | addition of hydrogen bromide to the C=C bond | -65.7 | -20.4 |
| [N-]=[N+]=NC=CF + hydrogen, [H][H] → NC=CF + nitrogen, N#N | reduction of the azide with hydrogen | -339.0 | -345.7 |